Geometry and vibrations of CSCOC#C[C@@]1(Cl)CC[C@@H](CNc2nnc(C#N)[nH]2)C[C@H](C)O1, C15H20ClN5O2S (calculated, isolated molecules, Å, at the energy minimum)

44
CSCOC#C[C@@]1(Cl)CC[C@@H](CNc2nnc(C#N)[nH]2)C[C@H](C)O1
Cl 3.667 -1.119 -0.589
N -5.173 -2.074 -2.695
H 1.238 -0.637 -1.667
C -3.482 -0.523 -1.520
H -2.918 0.714 -3.165
C 1.268 0.124 -0.889
N -3.094 -0.568 -0.276
H 0.270 0.150 -0.453
C -0.779 -5.148 -0.198
C -4.417 -1.393 -2.142
N -2.856 0.504 -2.185
C 1.795 2.819 0.724
C 2.308 1.824 2.978
H -0.730 -5.544 -1.208
C 1.648 1.486 -1.458
H 0.848 1.068 1.613
C 1.830 1.549 1.568
O -0.082 -3.037 2.003
N -1.178 2.081 -1.508
H 1.246 1.557 -2.469
H 1.635 2.517 3.481
C -2.048 1.072 -1.248
N -2.184 0.449 -0.093
H 1.354 3.575 -1.218
O 2.772 0.634 0.989
C 1.122 2.672 -0.644
H -1.444 -5.769 0.398
H -1.952 -3.772 1.995
C 2.219 -0.385 0.202
H -0.629 2.026 0.459
H -1.855 -2.052 1.489
H 2.349 0.896 3.545
S -1.421 -3.468 -0.325
H 0.219 -5.142 0.233
H 2.830 3.143 0.597
H 3.306 2.259 2.952
C 1.514 -1.402 0.977
C 0.733 -2.180 1.463
H 2.733 1.564 -1.542
H -0.744 3.648 -0.180
H -1.397 2.682 -2.283
C -0.396 2.638 -0.408
C -1.408 -3.041 1.405
H 1.283 3.603 1.291

Frequencies (harmonic, cm-1): 18, 20, 31, 39, 50, 58, 68, 78, 98, 102, 116, 139, 152, 156, 168, 172, 213, 233, 238, 264, 271, 280, 296, 300, 324, 342, 358, 370, 398, 400, 422, 444, 452, 462, 484, 489, 530, 545, 575, 590, 596, 646, 682, 693, 720, 737, 753, 773, 775, 803, 857, 879, 892, 920, 921, 951, 979, 981, 995, 1015, 1030, 1034, 1036, 1038, 1064, 1098, 1113, 1121, 1134, 1151, 1170, 1179, 1212, 1229, 1243, 1264, 1282, 1298, 1307, 1320, 1343, 1353, 1369, 1380, 1386, 1388, 1396, 1410, 1416, 1417, 1421, 1439, 1471, 1474, 1479, 1486, 1490, 1492, 1494, 1505, 1512, 1525, 1558, 1647, 2290, 2332, 3014, 3024, 3030, 3043, 3046, 3050, 3051, 3074, 3079, 3082, 3093, 3120, 3122, 3133, 3136, 3142, 3155, 3161, 3642, 3662
Zero-point energy: 915.0 kJ/mol
Entropy at 298.15 K (vibrations below 60 cm^-1 counted as 60): 707.8 J/(mol K)
Rotational constants (GHz): 0.255, 0.164, 0.121